## Computed conformers (gas phase, atoms numbered as in the SMILES, hydrogens last, machine-learned potential, ±0.4 kJ/mol)

### C[Si](C)(C)[C@H](C=O)/C=C\Cl

conformer	shape	energy above the lowest (kJ/mol)
1	C1-Si2-C5-C6 -52°; Si2-C5-C6-O7 -94°; Si2-C5-C8-C9 -96°	0.0
2	C1-Si2-C5-C6 -68°; Si2-C5-C6-O7 25°; Si2-C5-C8-C9 87°	16.3
3	C1-Si2-C5-C6 177°; Si2-C5-C6-O7 69°; Si2-C5-C8-C9 81°	17.6

### C#C[C@]1(CNc2cc(C#N)cc(O)c2O)CC[C@@H]2CCCC[C@@H]21

conformer	shape	energy above the lowest (kJ/mol)
1	C2-C3-C4-N5 -53°; C3-C4-N5-C6 -174°; C4-N5-C6-C7 -2°; C11-C12-O13-H30 178°; C12-C14-O15-H31 157°; C17 on C18 axial; C3 on C23 equatorial	0.0
2	C2-C3-C4-N5 -61°; C3-C4-N5-C6 -92°; C4-N5-C6-C7 -18°; C11-C12-O13-H30 0°; C12-C14-O15-H31 1°; C17 on C18 axial; C3 on C23 equatorial	0.7
3	C2-C3-C4-N5 -56°; C3-C4-N5-C6 -178°; C4-N5-C6-C7 -3°; C11-C12-O13-H30 177°; C12-C14-O15-H31 157°	9.2
4	C2-C3-C4-N5 55°; C3-C4-N5-C6 177°; C4-N5-C6-C7 1°; C11-C12-O13-H30 -178°; C12-C14-O15-H31 -156°	10.4

### CSc1cccc(/C=N/[C@H]2SCC[C@H]3CC[C@H](NC(C)=O)[C@@H]32)c1

conformer	shape	energy above the lowest (kJ/mol)
1	C1-S2-C3-C4 1°; C6-C7-C8-N9 4°; C8-N9-C10-S11 0°; C16-C17-N18-C19 -37°; C17-N18-C19-C20 -177°; N9 on C10 equatorial; C15 on C14 equatorial; C17 on C22 equatorial	0.0
2	C1-S2-C3-C4 -179°; C6-C7-C8-N9 -171°; C8-N9-C10-S11 125°; C16-C17-N18-C19 146°; C17-N18-C19-C20 -178°	5.8
3	C1-S2-C3-C4 179°; C6-C7-C8-N9 179°; C8-N9-C10-S11 -5°; C16-C17-N18-C19 -57°; C17-N18-C19-C20 -176°	11.5
4	C1-S2-C3-C4 117°; C6-C7-C8-N9 5°; C8-N9-C10-S11 122°; C16-C17-N18-C19 147°; C17-N18-C19-C20 -175°	12.0
5	C1-S2-C3-C4 0°; C6-C7-C8-N9 4°; C8-N9-C10-S11 109°; C16-C17-N18-C19 -55°; C17-N18-C19-C20 176°	16.0

### CSc1cccc(/C=N/[C@H]2SCC[C@H]3CC[C@@H](NC(C)=O)[C@H]32)c1

conformer	shape	energy above the lowest (kJ/mol)
1	C1-S2-C3-C4 177°; C6-C7-C8-N9 170°; C8-N9-C10-S11 103°; C16-C17-N18-C19 -128°; C17-N18-C19-C20 -164°; N9 on C10 equatorial; C15 on C14 equatorial; C17 on C22 axial	0.0
2	C1-S2-C3-C4 -179°; C6-C7-C8-N9 -173°; C8-N9-C10-S11 4°; C16-C17-N18-C19 -147°; C17-N18-C19-C20 -176°	8.4
3	C1-S2-C3-C4 -1°; C6-C7-C8-N9 178°; C8-N9-C10-S11 104°; C16-C17-N18-C19 -165°; C17-N18-C19-C20 180°	15.2
4	C1-S2-C3-C4 -69°; C6-C7-C8-N9 -177°; C8-N9-C10-S11 2°; C16-C17-N18-C19 -140°; C17-N18-C19-C20 -179°	15.8
5	C1-S2-C3-C4 176°; C6-C7-C8-N9 -3°; C8-N9-C10-S11 103°; C16-C17-N18-C19 -164°; C17-N18-C19-C20 -180°	16.9

### CSc1cccc(/C=N/[C@H]2SCC[C@@H]3CC[C@H](NC(C)=O)[C@@H]32)c1

conformer	shape	energy above the lowest (kJ/mol)
1	C1-S2-C3-C4 -3°; C6-C7-C8-N9 165°; C8-N9-C10-S11 -15°; C16-C17-N18-C19 88°; C17-N18-C19-C20 177°; N9 on C10 equatorial; C15 on C14 axial; C17 on C22 equatorial; hydrogen bond N18-H···N9 2.02 Å	0.0
2	C1-S2-C3-C4 0°; C6-C7-C8-N9 -1°; C8-N9-C10-S11 110°; C16-C17-N18-C19 76°; C17-N18-C19-C20 174°; N9 on C10 axial; C15 on C14 equatorial; C17 on C22 axial	5.3
3	C1-S2-C3-C4 -179°; C6-C7-C8-N9 0°; C8-N9-C10-S11 111°; C16-C17-N18-C19 76°; C17-N18-C19-C20 174°; N9 on C10 axial; C15 on C14 equatorial; C17 on C22 axial	5.7
4	C1-S2-C3-C4 52°; C6-C7-C8-N9 3°; C8-N9-C10-S11 115°; C16-C17-N18-C19 146°; C17-N18-C19-C20 174°; N9 on C10 axial; C15 on C14 equatorial; C17 on C22 axial	7.6
5	C1-S2-C3-C4 116°; C6-C7-C8-N9 -4°; C8-N9-C10-S11 106°; C16-C17-N18-C19 76°; C17-N18-C19-C20 174°; N9 on C10 axial; C15 on C14 equatorial; C17 on C22 axial	10.0

### COc1ccc([C@H](NC(C)=O)N[C@@H]2Cc3cnnnc3O2)cc1

conformer	shape	energy above the lowest (kJ/mol)
1	C1-O2-C3-C4 -179°; C5-C6-C7-N8 -137°; C6-C7-N8-C9 179°; C7-N8-C9-C10 171°; C6-C7-N12-C13 53°; hydrogen bond N12-H···O11 2.17 Å	0.0
2	C1-O2-C3-C4 -179°; C5-C6-C7-N8 78°; C6-C7-N8-C9 83°; C7-N8-C9-C10 -168°; C6-C7-N12-C13 -165°	15.6
3	C1-O2-C3-C4 -1°; C5-C6-C7-N8 72°; C6-C7-N8-C9 144°; C7-N8-C9-C10 -174°; C6-C7-N12-C13 -157°	15.9
4	C1-O2-C3-C4 1°; C5-C6-C7-N8 84°; C6-C7-N8-C9 87°; C7-N8-C9-C10 -170°; C6-C7-N12-C13 -165°	16.1
5	C1-O2-C3-C4 180°; C5-C6-C7-N8 -166°; C6-C7-N8-C9 78°; C7-N8-C9-C10 16°; C6-C7-N12-C13 -157°	19.5